## Computed electron affinities of radicals (gas phase, 298.15 K, ±0.5 kcal/mol)

| radical | anion | electron affinity (kcal/mol) |
| --- | --- | --- |
| COC[CH]C(=O)NO | COC[CH-]C(=O)NO | 51.7 |
| COCCC(=O)[N]O | COCCC(=O)[N-]O | 57.4 |
| COCCC(=O)N[O] | COCCC(=O)N[O-] | 40.2 |